Isomers (computed, isolated molecules, 298.15 K)

**C14H15NO (±0.7 kcal/mol)**

isomer	enthalpy above the lowest of these (kcal/mol)
C=C(CO/C=C\CC#N)Cc1ccccc1	39.3
Cc1ccc([C@H]2CC[C@H](CC#N)C2=O)cc1	0.0

**C9H16N2O2 (±0.2 kcal/mol)**

isomer	enthalpy above the lowest of these (kcal/mol)
C[C@H]1NCC[C@@H](OCCO)[C@H]1C#N	0.4
C[C@H]1NCC[C@@H](OCCO)[C@@H]1C#N	0.0
C[C@H]1NCC[C@H](OCCO)[C@H]1C#N	1.2
C[C@H]1NCC[C@H](OCCO)[C@@H]1C#N	2.0

**C8H15NO2 (±0.2 kcal/mol)**

isomer	enthalpy above the lowest of these (kcal/mol)
CC(C)(C)/C=C/C(=O)OCN	0.0
CC(C)(C)/C=C\C(=O)OCN	5.2

**C8H16O (±0.19 kcal/mol)**

isomer	enthalpy above the lowest of these (kcal/mol)
C[C@H]1CCCCC[C@H]1O	1.5
C[C@H]1CCCCC[C@@H]1O	0.0

**C12H10N2O3 (±0.3 kcal/mol)**

isomer	enthalpy above the lowest of these (kcal/mol)
C=CO[C@H](/C=C\[N+](=O)[O-])c1ccc(C#N)cc1	1.4
C=CO[C@H](/C=C/[N+](=O)[O-])c1ccc(C#N)cc1	0.0

**C14H18O2 (±0.3 kcal/mol)**

isomer	enthalpy above the lowest of these (kcal/mol)
CC(C)(C)/C=C\[C@H](C=O)Oc1ccccc1	4.2
CC(C)(C)/C=C/[C@H](C=O)Oc1ccccc1	0.0

**C9H19NO (±0.2 kcal/mol)**

isomer	enthalpy above the lowest of these (kcal/mol)
CC(C)[C@H]1C[C@@H](N(C)C)CO1	0.2
CC(C)[C@H]1C[C@H](N(C)C)CO1	0.0

**C10H12N2 (±0.5 kcal/mol)**

isomer	enthalpy above the lowest of these (kcal/mol)
Cc1ccc(C[C@H](N)C#N)cc1	17.9
CCc1nc2ccc(C)cc2[nH]1	0.0
NCCC#Cc1ccc(N)cc1	48.7